Vibrations, calculated (gas phase, harmonic):

NN(C=O)[C@](Br)(CC(=O)[C@]12OCC[C@H]1C[C@H](F)S2)c1cnc[nH]1, C13H16BrFN4O3S

Vibrational wavenumbers, cm⁻¹: 16, 44, 53, 65, 74, 82, 90, 105, 120, 127, 142, 150, 174, 194, 219, 251, 267, 292, 298, 313, 329, 353, 376, 386, 391, 397, 409, 430, 440, 473, 553, 593, 598, 628, 650, 668, 682, 702, 740, 766, 772, 808, 840, 871, 872, 883, 885, 921, 932, 939, 953, 962, 989, 998, 1015, 1023, 1027, 1055, 1068, 1084, 1092, 1121, 1123, 1142, 1145, 1167, 1216, 1224, 1231, 1249, 1255, 1268, 1273, 1293, 1296, 1335, 1343, 1344, 1350, 1368, 1374, 1390, 1390, 1411, 1436, 1449, 1460, 1478, 1491, 1496, 1533, 1592, 1668, 1751, 1770, 3022, 3058, 3074, 3078, 3090, 3109, 3114, 3126, 3129, 3135, 3159, 3258, 3265, 3459, 3541, 3628
Zero-point energy: 187.7 kcal/mol
Entropy at 298.15 K (vibrations below 60 cm^-1 counted as 60): 644.6 J/(mol K)
Rotational constants (GHz): 0.312, 0.162, 0.154

NN(C=O)[C@](Br)(CC(=O)[C@]12OCC[C@H]1C[C@@H](F)S2)c1cnc[nH]1, C13H16BrFN4O3S

Vibrational wavenumbers, cm⁻¹: 21, 28, 42, 51, 56, 75, 80, 104, 116, 138, 149, 156, 165, 200, 213, 238, 257, 274, 288, 314, 350, 358, 370, 379, 385, 392, 407, 417, 430, 509, 565, 588, 622, 635, 650, 676, 680, 692, 752, 756, 794, 800, 832, 842, 859, 868, 878, 912, 922, 933, 953, 980, 990, 1001, 1005, 1024, 1026, 1054, 1083, 1106, 1121, 1121, 1145, 1153, 1177, 1187, 1218, 1223, 1235, 1261, 1262, 1275, 1280, 1311, 1327, 1335, 1348, 1350, 1363, 1374, 1379, 1388, 1391, 1418, 1446, 1456, 1470, 1478, 1498, 1500, 1524, 1587, 1668, 1733, 1781, 3056, 3062, 3077, 3080, 3104, 3107, 3116, 3119, 3120, 3135, 3149, 3252, 3264, 3409, 3507, 3590
Zero-point energy: 187.8 kcal/mol
Entropy at 298.15 K (vibrations below 60 cm^-1 counted as 60): 650.6 J/(mol K)
Rotational constants (GHz): 0.330, 0.131, 0.119

NN(C=O)c1ccccc1NS(=O)(=O)[C@H]1C[C@H]2CNCC[C@H]21, C14H20N4O3S

Vibrational wavenumbers, cm⁻¹: 32, 45, 56, 72, 104, 106, 131, 149, 179, 185, 186, 230, 254, 259, 290, 302, 325, 335, 362, 378, 398, 404, 412, 424, 458, 470, 485, 510, 558, 567, 589, 619, 631, 661, 671, 703, 741, 751, 772, 785, 831, 848, 866, 886, 886, 897, 922, 934, 953, 965, 979, 990, 996, 1002, 1015, 1035, 1071, 1076, 1082, 1106, 1113, 1132, 1150, 1153, 1177, 1181, 1183, 1201, 1228, 1239, 1241, 1259, 1270, 1277, 1293, 1302, 1306, 1319, 1327, 1349, 1356, 1358, 1386, 1389, 1396, 1408, 1428, 1453, 1480, 1483, 1483, 1493, 1500, 1513, 1520, 1548, 1636, 1651, 1668, 1730, 2953, 2956, 3055, 3067, 3069, 3080, 3083, 3087, 3090, 3096, 3150, 3152, 3190, 3198, 3214, 3242, 3382, 3421, 3483, 3524
Zero-point energy: 218.7 kcal/mol
Entropy at 298.15 K (vibrations below 60 cm^-1 counted as 60): 590.5 J/(mol K)
Rotational constants (GHz): 0.327, 0.246, 0.196